Geometry (computed, gas phase, Å, at the energy minimum)

C=C(C)/C=C\OCC(=C)C(C)C, C11H18O:

30
C=C(C)/C=C\OCC(=C)C(C)C C11H18O
C 1.5722 -1.6737 -2.0085
H 1.5270 1.5597 -0.7701
H 0.7582 -0.7192 -0.2850
H 2.0659 1.0639 -2.3813
H -2.1198 1.1641 -1.6337
C -0.9949 -0.7275 -2.9284
C 0.4248 1.1723 2.5930
C -0.6051 0.1389 2.9516
H -2.5075 -0.3267 0.0627
O -1.0140 1.1044 0.1172
H -1.3768 -1.1406 4.4510
C 0.9398 -0.4653 -1.3348
C -0.4001 -0.0871 -1.9193
H 0.9170 -2.5430 -1.9766
H 2.8671 0.4311 -0.9415
H -1.9690 -0.4158 -3.2821
H -0.5780 2.0318 -1.6016
C -1.0778 1.1106 -1.3072
C 1.9032 0.7234 -1.3572
C -1.5803 -0.3039 1.9583
H -0.5341 -1.5637 -3.4324
H 1.0429 0.8359 1.7609
H 0.0683 -0.0951 4.9414
H 1.0663 1.3735 3.4485
H 1.8082 -1.4602 -3.0521
C -0.6397 -0.3965 4.1826
H -0.0472 2.1005 2.2754
H 2.5010 -1.9346 -1.5029
C -1.7429 0.1128 0.6943
H -2.2749 -1.0699 2.2777

Rotational constants (GHz): 1.448, 0.512, 0.467

NC(=O)c1ncnc2snnc12, C5H3N5OS:

15
NC(=O)c1ncnc2snnc12 C5H3N5OS
H 2.5936 0.7434 -0.8096
C -1.3615 -0.7205 1.3025
O -0.0777 0.9112 -2.4778
S -3.0348 -1.0276 1.4146
N 2.0215 0.9657 -1.6035
C -1.0962 -0.1867 0.0306
N -2.2193 -0.0548 -0.7657
C 0.6973 0.7101 -1.5684
C 0.2407 0.1312 -0.2452
N -0.4328 -0.9356 2.2392
N -3.2817 -0.4419 -0.1969
H 2.4149 1.3312 -2.4498
H 1.5781 -0.7505 2.5862
N 1.1679 -0.0793 0.6810
C 0.7900 -0.5959 1.8630

Rotational constants (GHz): 1.620, 0.706, 0.492

CC(=O)NCC(=N)OC[SiH3], C5H12N2O2Si:

22
CC(=O)NCC(=N)OC[SiH3] C5H12N2O2Si
H 0.8483 -1.4582 -0.8288
H -1.4827 2.3211 -1.3119
H 1.9510 -1.1726 1.2844
O -0.9405 -1.7501 2.3704
O -0.4180 0.5606 -1.5737
H 2.1649 -1.6327 3.4361
C 0.0495 0.4432 -0.3171
H 0.5750 1.1288 1.3343
N 0.2341 1.4448 0.4312
H -0.6865 -1.5153 0.0382
C 1.1140 -1.8700 3.5853
Si -1.3861 1.7960 -3.7550
H 1.0188 -2.9181 3.8599
H -2.5760 0.9283 -3.8105
H 0.1446 2.5290 -1.9162
C -0.7421 1.8977 -1.9926
H 0.7206 -1.2741 4.4047
N 0.9513 -1.2389 1.2428
C 0.2814 -1.0189 -0.0096
H -0.3425 1.2584 -4.6471
H -1.7468 3.1602 -4.1875
C 0.2677 -1.6193 2.3630

Rotational constants (GHz): 3.877, 0.377, 0.369

O=[N+]([O-])c1ccc(CC[C@H]2CC[C@@H](OC(F)(F)F)CC2)cc1, C15H18F3NO3:

40
O=[N+]([O-])c1ccc(CC[C@H]2CC[C@@H](OC(F)(F)F)CC2)cc1 C15H18F3NO3
H -2.1120 2.4553 -0.1606
C -1.2204 -0.7739 -0.1567
C 2.1915 -0.3867 1.2928
H 3.4305 -3.4060 0.3021
H -2.4986 0.3001 1.2312
H 3.2874 1.4577 1.1763
C -2.5828 -0.2463 0.2894
F -5.6168 -0.5380 -0.6667
C -2.1982 1.8389 -1.0573
C 3.3092 0.3932 0.9829
H -1.3495 -1.3606 -1.0705
H -2.6254 2.4674 -1.8384
C 4.4614 -1.5393 0.1998
O 5.6450 -3.3565 -0.5785
F -5.5715 1.0247 -2.1337
C 4.4507 -0.1727 0.4362
H -0.6416 1.5805 1.2960
C -3.1439 0.6952 -0.7577
H 0.2858 -0.5095 2.2392
H 0.6710 -0.0942 -0.8855
N 5.6607 -2.1498 -0.3842
H -0.8293 -1.4618 0.5933
C 0.9517 0.2595 1.8465
H 1.2246 0.8971 2.6892
C -0.8321 1.3022 -1.4827
H -3.3564 0.1454 -1.6772
C -0.2244 0.3533 -0.4451
H -0.9435 0.7642 -2.4283
H 0.8718 1.9308 0.4951
O 6.6024 -1.4146 -0.6426
O -4.3829 1.2740 -0.2694
C 3.3773 -2.3471 0.4985
F -6.5369 1.3652 -0.2376
H 1.3908 -2.3773 1.2865
C 2.2451 -1.7584 1.0469
H 5.3213 0.4168 0.1967
C 0.2154 1.1140 0.8077
H -3.2780 -1.0684 0.4551
H -0.1531 2.1348 -1.6736
C -5.4967 0.7906 -0.8150

Rotational constants (GHz): 0.891, 0.082, 0.081

N#Cc1cccc(C(=O)OCCl)c1, C9H6ClNO2:

19
N#Cc1cccc(C(=O)OCCl)c1 C9H6ClNO2
C 0.1780 1.7647 -1.5438
C -0.0581 -0.0437 0.0296
H -1.3068 3.3151 -1.4107
O -0.1408 -1.8543 1.5760
C 0.3763 -1.3317 0.6272
C -0.9503 2.3752 -1.0157
H -1.7052 0.0885 1.3914
C -2.8016 2.4012 0.5884
C -1.1879 0.5622 0.5704
Cl 3.1048 -2.6980 1.8114
C 0.6263 0.5550 -1.0265
O 1.4338 -1.8655 -0.0382
H 0.7095 2.2331 -2.3588
H 1.1590 -3.6600 0.9362
C 1.9492 -3.0521 0.5125
N -3.7442 2.9150 1.0219
C -1.6336 1.7705 0.0428
H 1.5040 0.0773 -1.4332
H 2.4875 -3.5525 -0.2809

Rotational constants (GHz): 1.796, 0.311, 0.279